Calculated conformers (isolated molecules, atoms numbered as in the SMILES, hydrogens last, ±0.4 kJ/mol)

COc1ccc([C@H](C#N)CCCl)cc1:

conformer	shape	ΔE (kJ/mol)
1	C1-O2-C3-C4 -177°; C5-C6-C7-C8 48°; C6-C7-C10-C11 -56°; C7-C10-C11-Cl12 -63°	0.00
2	C1-O2-C3-C4 0°; C5-C6-C7-C8 29°; C6-C7-C10-C11 -177°; C7-C10-C11-Cl12 63°	0.87
3	C1-O2-C3-C4 -179°; C5-C6-C7-C8 -162°; C6-C7-C10-C11 62°; C7-C10-C11-Cl12 -179°	5.12
4	C1-O2-C3-C4 -180°; C5-C6-C7-C8 23°; C6-C7-C10-C11 62°; C7-C10-C11-Cl12 -180°	6.14
5	C1-O2-C3-C4 2°; C5-C6-C7-C8 28°; C6-C7-C10-C11 -177°; C7-C10-C11-Cl12 178°	6.27

COc1ccc([C@H](C#N)COC(F)(F)F)cc1:

conformer	shape	ΔE (kJ/mol)
1	C1-O2-C3-C4 0°; C5-C6-C7-C8 28°; C6-C7-C10-O11 -172°; C7-C10-O11-C12 -168°; C10-O11-C12-F13 -57°	0.00
2	C1-O2-C3-C4 -179°; C5-C6-C7-C8 -150°; C6-C7-C10-O11 -66°; C7-C10-O11-C12 168°; C10-O11-C12-F13 178°	0.44
3	C1-O2-C3-C4 -180°; C5-C6-C7-C8 35°; C6-C7-C10-O11 -173°; C7-C10-O11-C12 -168°; C10-O11-C12-F13 63°	0.80
4	C1-O2-C3-C4 -178°; C5-C6-C7-C8 -149°; C6-C7-C10-O11 62°; C7-C10-O11-C12 -176°; C10-O11-C12-F13 -61°	2.72
5	C1-O2-C3-C4 -1°; C5-C6-C7-C8 -145°; C6-C7-C10-O11 63°; C7-C10-O11-C12 -177°; C10-O11-C12-F13 180°	3.59

COc1ccc([C@H](C#N)C[SiH3])cc1:

conformer	shape	ΔE (kJ/mol)
1	C1-O2-C3-C4 0°; C5-C6-C7-C8 -132°; C6-C7-C10-Si11 -55°	0.00
2	C1-O2-C3-C4 -1°; C5-C6-C7-C8 -162°; C6-C7-C10-Si11 54°	2.43
3	C1-O2-C3-C4 1°; C5-C6-C7-C8 -143°; C6-C7-C10-Si11 -176°	3.05

COc1ccc(C[C@H](C#N)CC(C)=O)cc1:

conformer	shape	ΔE (kJ/mol)
1	C1-O2-C3-C4 179°; C5-C6-C7-C8 101°; C6-C7-C8-C9 74°; C7-C8-C11-C12 -64°; C8-C11-C12-C13 165°	0.00
2	C1-O2-C3-C4 0°; C5-C6-C7-C8 -78°; C6-C7-C8-C9 75°; C7-C8-C11-C12 -64°; C8-C11-C12-C13 165°	0.01
3	C1-O2-C3-C4 1°; C5-C6-C7-C8 102°; C6-C7-C8-C9 76°; C7-C8-C11-C12 -63°; C8-C11-C12-C13 164°	0.78
4	C1-O2-C3-C4 -1°; C5-C6-C7-C8 94°; C6-C7-C8-C9 -65°; C7-C8-C11-C12 -73°; C8-C11-C12-C13 172°	3.85
5	C1-O2-C3-C4 0°; C5-C6-C7-C8 -85°; C6-C7-C8-C9 -66°; C7-C8-C11-C12 -73°; C8-C11-C12-C13 171°	4.53

COc1ccc(C[C@H](N)C#N)cc1:

conformer	shape	ΔE (kJ/mol)
1	C1-O2-C3-C4 0°; C5-C6-C7-C8 86°; C6-C7-C8-N9 59°; C7-C8-N9-H22 179°	0.00
2	C1-O2-C3-C4 180°; C5-C6-C7-C8 86°; C6-C7-C8-N9 -173°; C7-C8-N9-H22 179°	3.97
3	C1-O2-C3-C4 1°; C5-C6-C7-C8 99°; C6-C7-C8-N9 -63°; C7-C8-N9-H22 61°	6.08
4	C1-O2-C3-C4 180°; C5-C6-C7-C8 -95°; C6-C7-C8-N9 56°; C7-C8-N9-H22 -54°	8.35
5	C1-O2-C3-C4 -1°; C5-C6-C7-C8 -97°; C6-C7-C8-N9 -71°; C7-C8-N9-H22 172°	8.78

CP(C)[C@H](C#N)CB(O)O:

conformer	shape	ΔE (kJ/mol)
1	C1-P2-C4-C5 50°; P2-C4-C7-B8 -64°; C4-C7-B8-O9 31°; C7-B8-O9-H20 4°; C7-B8-O10-H21 -177°	0.00
2	C1-P2-C4-C5 46°; P2-C4-C7-B8 -68°; C4-C7-B8-O9 150°; C7-B8-O9-H20 -4°; C7-B8-O10-H21 -179°	5.80
3	C1-P2-C4-C5 51°; P2-C4-C7-B8 -65°; C4-C7-B8-O9 30°; C7-B8-O9-H20 4°; C7-B8-O10-H21 3°	11.31